Conformers (calculated, isolated molecules, atoms numbered as in the SMILES, hydrogens last, ±0.4 kJ/mol)

**Cc1cccc(/C=N\O)c1**

conformer: shape | relative energy (kJ/mol)
1: C5-C6-C7-N8 180°; C7-N8-O9-H18 180° | 0.0
2: C5-C6-C7-N8 0°; C7-N8-O9-H18 180° | 0.1

**Cc1cccc(/C=N/O)c1NC[C@@H]1CCC[C@H]2CCCC[C@@H]2C1**

1: C5-C6-C7-N8 -171°; C7-N8-O9-H31 -178°; C6-C10-N11-C12 114°; C10-N11-C12-C13 175°; N11-C12-C13-C14 60°; C16 on C17 equatorial; C23 on C22 equatorial; hydrogen bond N11-H···N8 1.94 Å | 0.0
2: C5-C6-C7-N8 172°; C7-N8-O9-H31 177°; C6-C10-N11-C12 -134°; C10-N11-C12-C13 67°; N11-C12-C13-C14 56°; C16 on C17 equatorial; C23 on C22 equatorial; hydrogen bond N11-H···N8 1.91 Å | 1.0
3: C5-C6-C7-N8 37°; C7-N8-O9-H31 -179°; C6-C10-N11-C12 52°; C10-N11-C12-C13 42°; N11-C12-C13-C14 180°; C16 on C17 equatorial; C23 on C22 equatorial | 5.7
4: C5-C6-C7-N8 23°; C7-N8-O9-H31 -179°; C6-C10-N11-C12 -102°; C10-N11-C12-C13 -175°; N11-C12-C13-C14 -175°; C16 on C17 equatorial; C23 on C22 equatorial | 13.7

**Cc1cccc(/C=N\O)c1NC[C@@H]1CCC[C@@H]2CCCC[C@@H]2C1**

1: C5-C6-C7-N8 -47°; C7-N8-O9-H31 -177°; C6-C10-N11-C12 -122°; C10-N11-C12-C13 70°; N11-C12-C13-C14 64°; C16 on C17 equatorial; C23 on C22 axial | 0.0
2: C5-C6-C7-N8 41°; C7-N8-O9-H31 176°; C6-C10-N11-C12 -124°; C10-N11-C12-C13 78°; N11-C12-C13-C14 70°; C16 on C17 equatorial; C23 on C22 axial | 2.2
3: C5-C6-C7-N8 -140°; C7-N8-O9-H31 -24°; C6-C10-N11-C12 66°; C10-N11-C12-C13 72°; N11-C12-C13-C14 -162° | 11.7
4: C5-C6-C7-N8 -60°; C7-N8-O9-H31 -178°; C6-C10-N11-C12 32°; C10-N11-C12-C13 168°; N11-C12-C13-C14 -63°; C16 on C17 equatorial; C23 on C22 axial | 12.7
5: C5-C6-C7-N8 -139°; C7-N8-O9-H31 -23°; C6-C10-N11-C12 58°; C10-N11-C12-C13 79°; N11-C12-C13-C14 67° | 15.0